Calculated reaction enthalpies from bond strengths (isolated molecules, 298.15 K, bond dissociation enthalpies in kJ/mol, machine-learned potential, ±2 kJ/mol)

O=CCSCc1ccccc1 + O (water) -> O=CCSCO + c1ccccc1 (benzene): ΔH 63 kJ/mol
  broken: C-C in O=CCSCc1ccccc1 410, O-H in O (water) 496
  formed: C-O in O=CCSCO 372, C-H in c1ccccc1 (benzene) 471